## Reaction enthalpies from bond strengths (calculated, isolated molecules, 298.15 K, bond dissociation enthalpies in kcal/mol, machine-learned potential, ±0.6 kcal/mol)

CC(=O)OCC(=O)OCC=O + ClCl (chlorine) → CC(=O)OCC(=O)OC(Cl)C=O + Cl (hydrogen chloride); broken C-H in CC(=O)OCC(=O)OCC=O 89.7, Cl-Cl in ClCl (chlorine) 57.8; formed C-Cl in CC(=O)OCC(=O)OC(Cl)C=O 70.4, H-Cl in Cl (hydrogen chloride) 103.0; ΔH 147.5 - 173.4 = -25.9 kcal/mol